(Al2S3)2 clusters (±0.5 kcal/mol), computed

| isomer | shape | neighbours per atom | relative energy (kcal/mol) |
| --- | --- | --- | --- |
| A | compact | 2.8 | 0 |
| B | compact | 2.4 | 12 |
| C | compact | 2.4 | 47 |
| D | flattened | 2.6 | 53 |
| E | long | 2.6 | 54 |
| F | compact | 2.6 | 56 |
| G | compact | 2.4 | 57 |

Isomer A (Å):
Al (1.75, 1.16, 1.82); Al (-1.69, 0.05, -0.80); Al (1.00, -0.06, -0.48); S (0.40, 2.62, 2.71); S (0.43, -0.62, 1.73); S (-0.34, -1.41, -1.69); S (2.99, 0.82, 0.06); S (-0.37, 1.83, -0.71); Al (-0.94, 1.28, 1.50); S (-2.93, 0.39, 0.97)

Neighbours:
Al: 2 with 3 S, 2 with 4 S
S: 4 with 2 Al, 2 with 3 Al

Isomer B (Å):
10
Al4S6
Al      0.166      1.082      0.386
S      -2.974     -0.612      0.266
S      -0.771     -3.157      0.755
S      -0.878      2.158     -1.221
S      -1.406     -1.514     -2.931
Al     -0.356      0.179     -2.022
Al     -1.301     -1.179      1.552
S       1.317     -0.394     -0.739
Al     -1.814     -2.085     -0.856
S      -0.247      0.513      2.460

Neighbours:
Al: 4 with 3 S
S: 6 with 2 Al

Isomer C (Å):
Al -0.492 -0.756 0.859
S -1.495 1.170 1.275
S -0.217 -0.493 -1.415
Al 1.917 0.356 -1.208
Al 1.904 -2.598 -0.080
S 1.399 2.505 -1.196
S 0.754 -2.098 1.860
S 3.412 -0.888 -0.449
S 1.451 -4.091 -1.376
Al -0.441 1.575 -0.562

Neighbours:
Al: 4 with 3 S
S: 4 with 2 Al, 1 with 3 Al, 1 with 1 Al

---

(KBr)8 clusters (±0.5 kcal/mol)

isomer,shape,neighbours per atom,relative energy (kcal/mol)
A,long,3.5,0
B,compact,3.5,6
C,compact,3.5,9
D,compact,3.5,10
E,compact,3.6,11

Isomer A (Å):
atom,x,y,z
K,5.618,1.238,0.932
K,-3.621,-1.863,-0.323
Br,-0.504,-1.821,-0.539
Br,2.534,0.988,1.370
K,-4.018,2.315,-0.676
Br,-4.036,0.015,-2.754
K,-0.616,0.692,1.474
Br,5.332,3.337,-1.333
K,-0.901,0.300,-2.931
Br,-3.744,0.424,1.766
K,2.629,-1.409,-0.778
Br,-0.947,2.818,-0.924
K,5.341,0.909,-3.261
Br,5.764,-1.177,-1.006
K,2.206,2.992,-1.127
Br,2.234,0.589,-3.275

Neighbours:
Br: 4 with 4 K, 4 with 3 K
K: 4 with 3 Br, 4 with 4 Br

Isomer B (Å):
K 1.389 -1.602 -0.855
Br 3.758 -1.580 1.316
Br 0.168 -4.573 -0.802
Br -0.987 -0.938 -3.109
K -3.029 -0.184 -0.731
K -1.871 -3.766 1.328
K 4.248 1.433 0.946
K -0.307 2.080 -3.182
Br -0.792 -0.794 1.622
K 1.774 -0.741 3.486
Br 2.072 1.645 -1.256
K 0.004 2.368 1.109
Br 2.317 2.283 3.238
Br -2.300 2.854 -0.958
Br -4.139 -3.124 -0.655
K -2.027 -3.847 -2.830

Neighbours:
Br: 5 with 3 K, 2 with 4 K, 1 with 5 K
K: 5 with 3 Br, 2 with 4 Br, 1 with 5 Br

Isomer C (Å):
K (0.57, -0.42, 5.83); Br (-0.41, 2.50, -2.42); K (0.00, 3.46, 0.55); Br (3.50, -0.72, 4.92); K (-1.94, 0.59, 2.48); Br (-2.43, -0.88, -0.37); K (2.30, -1.86, 2.21); Br (-3.03, 3.21, 1.16); Br (1.38, -3.24, -0.45); K (3.10, 2.04, 3.63); Br (0.09, 2.28, 4.31); K (0.58, -0.37, -1.55); Br (2.09, 1.07, 0.87); K (-1.38, -3.54, 0.82); Br (-0.69, -2.17, 3.57); K (-3.30, 1.88, -1.58)

Neighbours:
Br: 4 with 3 K, 4 with 4 K
K: 4 with 3 Br, 4 with 4 Br

---

Na2O clusters (±0.5 kcal/mol)

isomer  shape     neighbours per atom  relative energy (kcal/mol)
A       straight  1.3                  0
B       straight  1.3                  50

Isomer A (Å):
atom,x,y,z
Na,-0.206,-0.670,1.605
Na,-1.189,1.972,-1.175
O,-0.687,0.645,0.206

Neighbours:
Na: 2 with 1 O
O: 1 with 2 Na

Isomer B (Å):
Na -0.932 1.781 0.092
Na -3.479 1.290 -2.664
O 0.520 2.038 1.541

Neighbours:
Na: 1 with 1 Na and 1 O, 1 with 1 Na
O: 1 with 1 Na